Calculated electron affinities of radicals (gas phase, 298.15 K, ±0.5 kcal/mol)

radical: anion; electron affinity (kcal/mol)
N#C[CH]CC1CCC1: N#C[CH-]CC1CCC1; 32.4
[CH2]C(=O)OC1COC(CO)C1: [CH2-]C(=O)OC1COC(CO)C1; 48.4
N#C[CH]C(O)CS: N#C[CH-]C(O)CS; 49.0
CC=NC(=O)[CH]C1CO1: CC=NC(=O)[CH-]C1CO1; 51.6
CC(=O)OC1COC(C[O])C1: CC(=O)OC1COC(C[O-])C1; 52.2
CN(C)c1cccc2cc(C[O])[nH]c12: CN(C)c1cccc2cc(C[O-])[nH]c12; 59.5
CN(C)c1cccc2c1[N]C(CO)=C2: CN(C)c1cccc2cc(CO)[n-]c12; 60.8
N#CCC(O)C[S]: N#CCC(O)C[S-]; 64.8